# Calculated geometry (isolated molecules, Å, at the energy minimum)

32
C12H20
H -1.888 -2.934 1.244
H 3.163 -1.441 -0.515
C -2.452 -0.961 0.381
C -0.182 -1.968 0.522
H 0.447 -2.807 0.796
H 0.005 0.931 -2.321
H -1.850 4.138 -2.246
H -0.486 3.306 -0.421
H -2.726 -0.373 1.263
C 2.896 -1.370 0.540
C -1.491 -2.046 0.766
H 3.783 -1.061 1.094
C 0.100 1.390 -1.332
H 2.312 0.134 2.777
H -3.379 -1.405 0.013
H -2.482 0.797 -0.877
H 2.628 -2.369 0.887
C 1.443 -0.254 2.244
C -1.359 3.178 -2.313
C 0.509 -0.773 -0.080
H 1.166 1.556 -1.160
C -0.603 2.710 -1.321
H 0.608 0.419 2.433
H 2.090 0.590 0.397
C -1.839 -0.062 -0.681
H -1.757 -0.624 -1.617
H -1.500 2.609 -3.222
C -0.446 0.414 -0.282
H 0.881 -1.064 -1.073
H -0.535 0.948 0.672
H 1.191 -1.223 2.675
C 1.752 -0.386 0.756
SMILES: C=CC[C@H]1CCC=C[C@@H]1C(C)C